Deprotonation enthalpies of COC(=O)c1cc(C=O)[nH]n1 (calculated, gas phase, 298.15 K, ±2 kJ/mol)

ion formed              atom  deprotonation enthalpy (kJ/mol)
COC(=O)c1cc(C=O)[n-]n1  N     1383.5